Tautomers (calculated, isolated molecules, 298.15 K, ±3 kJ/mol):

tautomer A: tautomer B; ΔH (A to B) (kJ/mol); ΔG (A to B) (kJ/mol)
C#CCNC(=O)c1cccc(CO)c1: C#CCN=C(O)c1cccc(CO)c1; 52.2; 54.8